Acidities (computed, gas phase, 298.15 K, machine-learned potential, ±0.02 eV)

CC(O)C(O)c1cccs1:

ion formed	atom	deprotonation enthalpy (eV)
CC(O)C([O-])c1cccs1	O	15.361
CC([O-])C(O)c1cccs1	O	15.439

CC(O)C(O)c1ccncc1:

ion formed	atom	deprotonation enthalpy (eV)
CC(O)C([O-])c1ccncc1	O	15.216
CC([O-])C(O)c1ccncc1	O	15.264

CCC(O)C(O)C(F)(F)F:

ion formed	atom	deprotonation enthalpy (eV)
CCC(O)C([O-])C(F)(F)F	O	15.074
CCC([O-])C(O)C(F)(F)F	O	15.142

CCC(O)C(O)COC:

ion formed	atom	deprotonation enthalpy (eV)
CCC(O)C([O-])COC	O	15.678
CCC([O-])C(O)COC	O	15.689